Geometry (computed, gas phase, Å, at the energy minimum):

C=CO[C@@H](/C=C/Cl)Oc1ccccc1, C11H11ClO2:

Rotational constants (GHz): 0.904, 0.323, 0.257

25
C11H11ClO2
C 0.9385 3.6000 0.0699
C 1.0700 2.2971 -0.1487
O 0.1957 1.6303 -0.9674
C 0.5487 0.2957 -1.2676
C 1.8620 0.2333 -1.9883
C 2.8218 -0.6284 -1.6771
Cl 4.3144 -0.6886 -2.5352
O 0.6272 -0.5080 -0.1260
C -0.5523 -0.8948 0.4686
C -1.7850 -0.3056 0.2114
C -2.9128 -0.7900 0.8722
C -2.8151 -1.8320 1.7830
C -1.5699 -2.4004 2.0404
C -0.4396 -1.9363 1.3854
H 0.1535 4.1704 -0.4029
H 1.6234 4.0967 0.7368
H 1.8370 1.6900 0.3125
H -0.2621 -0.0488 -1.9128
H 1.9850 0.9361 -2.8010
H 2.7411 -1.3444 -0.8761
H -1.8696 0.5337 -0.4611
H -3.8717 -0.3322 0.6751
H -3.6956 -2.1944 2.2926
H -1.4784 -3.2105 2.7498
H 0.5337 -2.3690 1.5664

C=CO[C@@H](/C=C/F)C(=O)O, C6H7FO3:

Rotational constants (GHz): 1.971, 0.817, 0.686

17
C6H7FO3
C -1.5705 1.6326 -1.1225
C -0.3040 1.9270 -0.8301
O 0.6506 1.0967 -0.3306
C 0.2459 -0.2317 -0.0765
C 1.4651 -1.0124 0.2861
C 1.7689 -2.1270 -0.3597
F 2.8393 -2.8560 -0.0324
C -0.7633 -0.3227 1.0660
O -1.6886 -1.0888 1.0743
O -0.4609 0.5022 2.0766
H -2.0146 0.6593 -0.9840
H -2.1924 2.4184 -1.5192
H 0.1075 2.9145 -0.9738
H -0.2432 -0.6648 -0.9515
H 2.0806 -0.6525 1.0982
H 1.2081 -2.5512 -1.1801
H -1.1285 0.3564 2.7591